# Computed enthalpies of isomers (isolated molecules, 298.15 K)

## C12H18O4 (±0.7 kcal/mol)

isomer: enthalpy above the lowest of these (kcal/mol)
CC(=O)O[C@@H]1[C@@H](C)C[C@@H]2CO[C@H]3CCO[C@@]231: 0.0
CCc1cc([C@@H](CCCO)C(=O)OC)co1: 14.6
COc1ccc([C@@H](O)[C@H](O)CCCO)cc1: 16.7
COCC[C@@](O)(OC)c1ccc(OC)cc1: 28.4
COc1ccc(CC(OC)(OC)OC)cc1: 35.9

## C7H11F3O2 (±0.2 kcal/mol)

COC[C@@H]1CC[C@H]1OC(F)(F)F: 0.0
COC[C@@H]1CC[C@@H]1OC(F)(F)F: 1.8

## C6H11NO3 (±0.2 kcal/mol)

COC/N=C/CC(=O)OC: 0.0
COC/N=C\CC(=O)OC: 3.8

## C12H16N2O3 (±0.7 kcal/mol)

CC(=O)N[C@@H](O)CC(=O)Cc1ccc(N)cc1: 0.0
CC(=O)NCC(=O)C[C@@H](O)c1ccc(N)cc1: 4.9